Geometry and vibrations of O=S(=O)([C@@H]1CC[C@@H]2CCO[C@@H]2O1)[C@@H]1OCC[C@H]2CC[C@H]21, C14H22O5S, computed (isolated molecules, Å, at the energy minimum)

42
C14H22O5S
H 1.412 -2.479 2.925
C 2.333 -0.224 0.499
C 2.327 -2.717 0.917
C -2.082 1.887 0.057
H 1.240 -2.386 -0.927
C 0.017 1.583 -1.839
H 0.548 -5.064 0.262
H 0.513 1.134 -2.696
H -4.269 1.329 0.120
C -1.184 2.401 -2.257
C 3.185 -1.469 0.738
H 2.937 0.680 0.555
H -1.410 3.891 -0.703
C 0.401 -3.985 0.271
H -1.860 1.754 -2.820
H 1.855 -0.255 -0.478
H 2.934 -3.525 1.330
H -0.872 3.206 -2.924
H -3.894 3.714 -0.534
O -0.394 0.462 -1.039
H -2.222 2.347 1.035
C -3.460 1.570 -0.565
C 1.589 -3.223 -0.325
H 0.736 2.189 -1.286
C -1.046 0.784 0.159
S 0.143 1.233 1.461
C 1.151 -2.518 1.864
C 1.256 -0.185 1.565
O 0.936 2.360 1.043
O -0.595 1.301 2.689
H -1.487 -0.140 0.533
O 0.434 -1.325 1.526
H 2.217 -3.859 -0.945
H -3.821 3.104 -2.201
H -3.386 0.790 -1.322
H 1.699 -0.054 2.564
H 3.785 -1.321 1.639
H -0.537 -3.750 -0.230
O 0.305 -3.584 1.652
C -3.429 2.984 -1.193
H 3.886 -1.612 -0.086
C -1.892 2.972 -1.033

Harmonic vibrations (cm^-1): 26, 35, 51, 66, 94, 108, 135, 175, 191, 198, 208, 219, 256, 278, 307, 325, 333, 353, 380, 427, 447, 458, 483, 517, 546, 577, 602, 644, 663, 729, 748, 762, 788, 815, 833, 850, 862, 890, 900, 910, 921, 937, 940, 965, 966, 976, 996, 1001, 1016, 1029, 1043, 1066, 1078, 1088, 1105, 1114, 1128, 1152, 1158, 1169, 1181, 1190, 1200, 1213, 1230, 1232, 1239, 1250, 1251, 1262, 1266, 1276, 1294, 1299, 1310, 1312, 1325, 1331, 1342, 1359, 1361, 1370, 1373, 1382, 1386, 1390, 1397, 1403, 1422, 1423, 1480, 1492, 1492, 1499, 1506, 1510, 1517, 1536, 2973, 3030, 3038, 3048, 3057, 3060, 3064, 3065, 3070, 3074, 3077, 3080, 3086, 3087, 3096, 3097, 3107, 3120, 3120, 3131, 3136, 3137
Zero-point energy: 946 kJ/mol
Entropy at 298.15 K (vibrations below 60 cm^-1 counted as 60): 565.0 J/(mol K)
Rotational constants (GHz): 0.601, 0.211, 0.201